Enthalpies of isomers, computed (isolated molecules, 298.15 K):

**C7H12ClNOS (±0.9 kJ/mol)**

isomer	relative enthalpy (kJ/mol)
CC[C@@H]1N[C@H]2OCC[C@@]2(Cl)S1	0
CC[C@@H]1N[C@@H]2OCC[C@]2(Cl)S1	5
CC[C@@H]1N[C@@H]2OCC[C@@]2(Cl)S1	48
CC[C@@H]1N[C@H]2OCC[C@]2(Cl)S1	53

**C5H10N2O2S (±1.9 kJ/mol)**

isomer	relative enthalpy (kJ/mol)
CC(=O)CNC(=O)NCS	0
CC(=O)NCOC(=N)CS	29
CSCNC(=O)NCC=O	41
CC(=O)NCC(=N)OCS	47
CO/C(CS)=N/CC(N)=O	62
C/N=C(\C[S@@](C)=O)C(N)=O	114
CS(=O)(=O)[C@@H](C#N)CCN	124
CS(=O)(=O)CCCC=[N+]=[N-]	249